## Conformers, computed (gas phase, atoms numbered as in the SMILES, hydrogens last, ±0.1 kcal/mol)

### CN[C@@H]1N[C@@](N)(C(F)F)C[C@@H]1C

| conformer | shape | ΔE (kcal/mol) |
| --- | --- | --- |
| 1 | C1-N2-C3-N4 -71°; N4-C5-N6-H19 -57°; N4-C5-C7-F8 58° | 0.00 |
| 2 | C1-N2-C3-N4 -70°; N4-C5-N6-H19 -61°; N4-C5-C7-F8 -62° | 0.22 |
| 3 | C1-N2-C3-N4 -179°; N4-C5-N6-H19 -59°; N4-C5-C7-F8 55° | 0.61 |
| 4 | C1-N2-C3-N4 45°; N4-C5-N6-H19 -58°; N4-C5-C7-F8 57° | 1.79 |
| 5 | C1-N2-C3-N4 -179°; N4-C5-N6-H19 52°; N4-C5-C7-F8 -62° | 1.97 |

### CN[C@@H]1N[C@@](N)(C(F)F)C[C@H]1C

| conformer | shape | ΔE (kcal/mol) |
| --- | --- | --- |
| 1 | C1-N2-C3-N4 -172°; N4-C5-N6-H19 67°; N4-C5-C7-F8 -67° | 0.00 |
| 2 | C1-N2-C3-N4 52°; N4-C5-N6-H19 52°; N4-C5-C7-F8 55° | 1.67 |
| 3 | C1-N2-C3-N4 -76°; N4-C5-N6-H19 60°; N4-C5-C7-F8 179° | 2.49 |
| 4 | C1-N2-C3-N4 51°; N4-C5-N6-H19 -167°; N4-C5-C7-F8 177° | 2.86 |
| 5 | C1-N2-C3-N4 -173°; N4-C5-N6-H19 56°; N4-C5-C7-F8 -62° | 2.94 |

### CN[C@@H]1N[C@](N)(C(F)F)C[C@@H]1C

| conformer | shape | ΔE (kcal/mol) |
| --- | --- | --- |
| 1 | C1-N2-C3-N4 -69°; N4-C5-N6-H19 -67°; N4-C5-C7-F8 68° | 0.00 |
| 2 | C1-N2-C3-N4 -70°; N4-C5-N6-H19 172°; N4-C5-C7-F8 65° | 0.57 |
| 3 | C1-N2-C3-N4 -63°; N4-C5-N6-H19 -53°; N4-C5-C7-F8 -58° | 0.59 |
| 4 | C1-N2-C3-N4 -176°; N4-C5-N6-H19 -71°; N4-C5-C7-F8 -177° | 0.75 |
| 5 | C1-N2-C3-N4 -148°; N4-C5-N6-H19 -67°; N4-C5-C7-F8 -176° | 1.15 |

### CN[C@@H]1N[C@](N)(C(F)F)C[C@H]1C

| conformer | shape | ΔE (kcal/mol) |
| --- | --- | --- |
| 1 | C1-N2-C3-N4 -70°; N4-C5-N6-H19 173°; N4-C5-C7-F8 -177° | 0.00 |
| 2 | C1-N2-C3-N4 -167°; N4-C5-N6-H19 174°; N4-C5-C7-F8 -176° | 0.73 |
| 3 | C1-N2-C3-N4 -168°; N4-C5-N6-H19 171°; N4-C5-C7-F8 -175° | 1.97 |
| 4 | C1-N2-C3-N4 -69°; N4-C5-N6-H19 169°; N4-C5-C7-F8 70° | 2.00 |
| 5 | C1-N2-C3-N4 -68°; N4-C5-N6-H19 75°; N4-C5-C7-F8 179° | 2.50 |

### CP(C)[C@@H]1C[C@@H]2CCCCS[C@@H]21

| conformer | shape | ΔE (kcal/mol) |
| --- | --- | --- |
| 1 | C1-P2-C4-C5 -177° | 0.00 |
| 2 | C1-P2-C4-C5 -68° | 1.15 |
| 3 | C1-P2-C4-C5 -77° | 1.61 |
| 4 | C1-P2-C4-C5 60° | 2.28 |
| 5 | C1-P2-C4-C5 -77° | 2.56 |

### CP(C)[C@@H]1C[C@H]2CCCCS[C@@H]21

| conformer | shape | ΔE (kcal/mol) |
| --- | --- | --- |
| 1 | C1-P2-C4-C5 -77° | 0.00 |
| 2 | C1-P2-C4-C5 36° | 1.21 |
| 3 | C1-P2-C4-C5 -77° | 1.28 |
| 4 | C1-P2-C4-C5 -79° | 2.08 |
| 5 | C1-P2-C4-C5 -67° | 2.11 |